**Heats of reaction (calculated, isolated molecules, 298.15 K, ±0.03 eV)**

| reaction | heat of reaction (eV) |
| --- | --- |
| COC(=O)C1CC1(C)N + C ⇌ CC1CC1(C)N + COC=O | 0.552 |
| COC(=O)C1CC1(C)N + O ⇌ CC1(N)CC1C(=O)O + CO | 0.207 |
| COC(=O)C1CC1(C)N + ClCl ⇌ COC(=O)C1CC1(N)CCl + Cl | -1.244 |
| COC(=O)C1CC1(C)N + [H][H] ⇌ COC(=O)C(C)C(C)N | -1.389 |